Calculated isomers (gas phase, 298.15 K, from a machine-learned potential, ±0.2 kcal/mol)

C10H12O2:

isomer: ΔH relative to the lowest isomer listed (kcal/mol)
C[C@H]1CC[C@H](c2ccco2)C1=O: 0.0
C[C@H]1CC[C@@H](c2ccco2)C1=O: 0.3

C8H17N3O2:

CO/C(CNC(C)=O)=N/CN(C)C: 0.0
CO/C(CNC(C)=O)=N\CN(C)C: 3.6

C12H21ClFN2O4P:

CN[C@]1(P(C)C)CC[C@](N)(F)[C@](Cl)(C(=O)OCC=O)OC1: 0.0
CN[C@]1(P(C)C)CC[C@@](N)(F)[C@@](Cl)(C(=O)OCC=O)OC1: 0.7
CN[C@]1(P(C)C)CC[C@](N)(F)[C@@](Cl)(C(=O)OCC=O)OC1: 0.8
CN[C@]1(P(C)C)CC[C@@](N)(F)[C@](Cl)(C(=O)OCC=O)OC1: 1.1

C6H11NO:

C=C(C)CO/C=C\N: 0.0
C=C(C)CO/C=C/N: 3.6